# Proton affinities, computed (isolated molecules, 298.15 K, machine-learned potential, ±0.5 kcal/mol)

## O=C(O)OCc1ccccc1

{"ion_formed": "OC(=[OH+])OCc1ccccc1", "atom": "O", "proton_affinity_kcal_per_mol": 197.3}
{"ion_formed": "O=C(O)[OH+]Cc1ccccc1", "atom": "O", "proton_affinity_kcal_per_mol": 179.1}

## COc1ccnc(N(C)C)c1

{"ion_formed": "COc1cc[nH+]c(N(C)C)c1", "atom": "N", "proton_affinity_kcal_per_mol": 238.2}
{"ion_formed": "COc1ccnc([NH+](C)C)c1", "atom": "N", "proton_affinity_kcal_per_mol": 226.3}
{"ion_formed": "C[OH+]c1ccnc(N(C)C)c1", "atom": "O", "proton_affinity_kcal_per_mol": 185.8}

## CC(=O)OC=CCO

{"ion_formed": "CC(=[OH+])OC=CCO", "atom": "O", "proton_affinity_kcal_per_mol": 203.1}
{"ion_formed": "CC(=O)OC=CC[OH2+]", "atom": "O", "proton_affinity_kcal_per_mol": 202.8}
{"ion_formed": "CC(=O)[OH+]C=CCO", "atom": "O", "proton_affinity_kcal_per_mol": 189.9}